# Proton affinities (computed, isolated molecules, 298.15 K, from a machine-learned potential, ±0.02 eV)

## CSCC(N)CNC(C)=O

{"ion_formed": "CSCC([NH3+])CNC(C)=O", "atom": "N", "proton_affinity_ev": 10.219}
{"ion_formed": "C[SH+]CC(N)CNC(C)=O", "atom": "S", "proton_affinity_ev": 9.193}

## CSCC(N)COC(C)=O

{"ion_formed": "CSCC([NH3+])COC(C)=O", "atom": "N", "proton_affinity_ev": 9.915}

## CSCC(N)CS

{"ion_formed": "CSCC([NH3+])CS", "atom": "N", "proton_affinity_ev": 9.641}

## CSCC(N)CSC

{"ion_formed": "CSCC([NH3+])CSC", "atom": "N", "proton_affinity_ev": 9.820}

## CSCC(N)C[N+](=O)[O-]

{"ion_formed": "CSCC([NH3+])C[N+](=O)[O-]", "atom": "N", "proton_affinity_ev": 9.431}
{"ion_formed": "C[SH+]CC(N)C[N+](=O)[O-]", "atom": "S", "proton_affinity_ev": 8.703}

## N#CCC(N)CBr

{"ion_formed": "N#CCC([NH3+])CBr", "atom": "N", "proton_affinity_ev": 9.058}
{"ion_formed": "[NH+]#CCC(N)CBr", "atom": "N", "proton_affinity_ev": 8.381}